## Computed geometry and vibrations (gas phase, Å, at the energy minimum)

### CC/C=C/C=C/C=C/B(O)O, C8H13BO2

Vibrational wavenumbers, cm⁻¹: 32, 47, 62, 70, 133, 142, 168, 221, 233, 263, 292, 336, 416, 426, 474, 506, 551, 560, 563, 653, 783, 811, 847, 855, 903, 919, 954, 1000, 1011, 1034, 1034, 1040, 1095, 1127, 1157, 1172, 1222, 1261, 1292, 1319, 1322, 1332, 1337, 1367, 1403, 1414, 1422, 1489, 1506, 1513, 1631, 1671, 1696, 3027, 3039, 3074, 3112, 3115, 3122, 3128, 3138, 3140, 3145, 3151, 3865, 3896
Zero-point energy: 526.6 kJ/mol
Entropy at 298.15 K (vibrations below 60 cm^-1 counted as 60): 473.8 J/(mol K)
Rotational constants (GHz): 5.435, 0.239, 0.233

24
CC/C=C/C=C/C=C/B(O)O C8H13BO2
O -0.3792 4.1321 2.9826
H 1.4349 -0.5187 -2.5140
O -1.5563 3.2980 4.8206
H 0.1238 2.3159 1.2284
H 2.1281 -2.9440 -2.9308
H 0.6312 -3.4751 -2.1844
H -1.9452 2.5121 5.2025
C -0.9112 1.6716 2.9351
H 0.8382 -1.8167 -4.7585
C -0.2622 0.1950 1.0579
H -0.6670 -2.3709 -4.0315
C 1.0775 -2.6802 -2.7838
H -0.7116 -0.6598 1.5537
C -0.3297 1.4695 1.7354
H -0.4783 4.9360 3.4960
H -0.0447 -2.0966 -0.3558
C 0.3252 0.0298 -0.1444
B -0.9569 3.0679 3.6093
H 0.7718 0.8915 -0.6310
H -1.3588 0.8083 3.4228
C 0.4027 -1.2348 -0.8418
C 0.3915 -2.6000 -4.1462
C 0.9939 -1.3897 -2.0360
H 0.4823 -3.5412 -4.6862

### CC/C=C/C=C/C=C\B(O)O, C8H13BO2

Vibrational wavenumbers, cm⁻¹: 30, 39, 61, 86, 107, 151, 216, 226, 231, 271, 300, 355, 418, 432, 487, 509, 517, 581, 659, 674, 778, 790, 793, 838, 902, 918, 965, 1006, 1014, 1033, 1041, 1042, 1094, 1096, 1137, 1188, 1229, 1264, 1293, 1314, 1323, 1327, 1335, 1372, 1413, 1423, 1466, 1490, 1506, 1513, 1616, 1664, 1696, 3027, 3038, 3074, 3110, 3114, 3121, 3127, 3132, 3135, 3145, 3200, 3851, 3899
Zero-point energy: 527.6 kJ/mol
Entropy at 298.15 K (vibrations below 60 cm^-1 counted as 60): 470.4 J/(mol K)
Rotational constants (GHz): 3.577, 0.288, 0.272

24
CC/C=C/C=C/C=C\B(O)O C8H13BO2
H 1.0921 2.7894 0.5685
H -0.9739 2.3118 2.8035
H -0.8061 -1.2788 -0.4650
C 0.4912 -1.3295 -2.2114
H 0.5814 3.6115 4.2871
C 0.3172 2.2640 1.1207
O -1.6497 -3.2964 -1.0981
C -0.1730 2.9147 2.3731
H 1.1606 0.9884 -1.0953
B -0.9129 -3.5347 -2.2217
C 0.3908 0.4550 -0.5448
H 1.3649 2.1457 3.6900
H 0.6608 -2.7842 -3.6656
H 1.7540 3.7068 2.9744
C 0.9466 3.1067 3.3940
H -0.6043 3.8894 2.1303
C -0.0409 -0.7377 -1.0046
H 1.2520 -0.7389 -2.7148
O -1.1455 -4.7222 -2.8674
H -0.6045 -4.8395 -3.6473
C 0.1374 -2.5179 -2.7508
H -0.8822 0.5446 1.2049
C -0.1119 1.0799 0.6584
H -2.2441 -4.0282 -0.9181

### CC/C=C/C=C\C=C/B(O)O, C8H13BO2

Vibrational wavenumbers, cm⁻¹: 28, 36, 50, 81, 124, 147, 173, 213, 264, 281, 292, 369, 434, 451, 473, 509, 560, 583, 661, 720, 772, 782, 791, 827, 868, 922, 973, 1001, 1010, 1014, 1031, 1041, 1050, 1095, 1128, 1177, 1236, 1269, 1289, 1312, 1317, 1342, 1360, 1406, 1414, 1434, 1486, 1490, 1506, 1513, 1606, 1658, 1694, 3027, 3038, 3074, 3111, 3115, 3120, 3127, 3148, 3155, 3169, 3216, 3852, 3900
Zero-point energy: 528.3 kJ/mol
Entropy at 298.15 K (vibrations below 60 cm^-1 counted as 60): 469.4 J/(mol K)
Rotational constants (GHz): 4.366, 0.287, 0.275

24
CC/C=C/C=C\C=C/B(O)O C8H13BO2
H 4.6451 -1.9754 0.0225
H -5.5474 1.6259 -0.8578
H 3.3314 -2.7947 -0.8157
O -2.8418 3.2377 -1.0817
C -1.8574 0.4161 -0.1597
C 2.2919 -0.7219 0.7170
C 2.7945 -2.0601 1.1506
H 4.1780 -3.6048 0.5058
B -3.6695 2.1781 -0.8541
C 3.7965 -2.6459 0.1578
H 1.3604 1.6166 -0.0834
C -3.1336 0.7851 -0.4136
C -0.6921 1.2703 -0.2517
H -3.8739 -0.0013 -0.2866
H 0.2693 -1.2186 0.5726
H 1.9509 -2.7403 1.2776
H -1.6817 -0.6100 0.1430
C 0.5729 0.8786 0.0227
H 3.2766 -1.9643 2.1268
H -0.8588 2.2910 -0.5625
H 3.0349 0.0627 0.5980
C 1.0081 -0.4349 0.4528
O -5.0112 2.3978 -1.0342
H -3.3432 4.0123 -1.3461

### CC/C=C/C=C\C=C\B(O)O, C8H13BO2

Vibrational wavenumbers, cm⁻¹: 31, 40, 61, 93, 131, 139, 179, 187, 219, 277, 302, 364, 427, 452, 481, 507, 521, 564, 652, 657, 770, 793, 852, 859, 876, 922, 966, 1004, 1010, 1017, 1028, 1034, 1059, 1096, 1137, 1177, 1230, 1267, 1279, 1313, 1321, 1356, 1362, 1373, 1413, 1422, 1453, 1490, 1506, 1513, 1618, 1665, 1694, 3028, 3039, 3076, 3112, 3115, 3122, 3127, 3146, 3162, 3165, 3178, 3865, 3896
Zero-point energy: 527.5 kJ/mol
Entropy at 298.15 K (vibrations below 60 cm^-1 counted as 60): 472.7 J/(mol K)
Rotational constants (GHz): 2.451, 0.313, 0.283

24
CC/C=C/C=C\C=C\B(O)O C8H13BO2
C -2.7764 2.2251 -2.6822
C 1.3959 -0.7644 1.1824
C -1.0516 0.6318 0.0010
B 3.2270 -2.5200 1.0464
H -2.5392 2.0960 0.1519
H 2.8181 -0.9621 2.6943
H -0.8595 1.7566 1.8278
H 1.0512 -1.1403 0.2264
H -3.2529 3.0863 -2.2137
C -2.8101 1.0134 -1.7525
C -0.4126 0.9462 1.2628
C 0.6700 0.3312 1.7884
O 2.7632 -2.9991 -0.1428
C -2.1304 1.2889 -0.4511
H 3.3059 -3.7206 -0.4663
H -0.6424 -0.1700 -0.6023
O 4.3457 -3.1108 1.5729
H 4.6149 -2.7283 2.4072
H -2.3362 0.1573 -2.2345
H -1.7492 2.4988 -2.9184
C 2.4788 -1.3477 1.7352
H -3.8511 0.7377 -1.5651
H 1.0399 0.6764 2.7469
H -3.2990 2.0177 -3.6147

### CC(=O)CCC(=O)P(C)C, C7H13O2P

Vibrational wavenumbers, cm⁻¹: 33, 36, 54, 90, 118, 155, 159, 178, 212, 242, 248, 294, 300, 414, 442, 461, 519, 602, 684, 705, 739, 769, 836, 866, 886, 917, 944, 970, 985, 1013, 1037, 1096, 1190, 1215, 1250, 1319, 1333, 1370, 1389, 1409, 1445, 1456, 1464, 1466, 1474, 1475, 1484, 1487, 1712, 1772, 3039, 3042, 3043, 3046, 3054, 3096, 3116, 3118, 3129, 3132, 3139, 3145, 3165
Zero-point energy: 496.3 kJ/mol
Entropy at 298.15 K (vibrations below 60 cm^-1 counted as 60): 476.1 J/(mol K)
Rotational constants (GHz): 2.045, 0.643, 0.624

23
CC(=O)CCC(=O)P(C)C C7H13O2P
C -0.0816 -1.0307 1.7737
H -1.2366 0.6817 1.1502
P -1.7017 0.5821 -1.7436
H -1.6332 2.5080 -0.2435
H -1.1894 2.9269 -1.8912
C -1.1592 -0.3815 0.9298
H 3.3288 -0.4412 2.1168
H -0.7429 -0.7057 -3.5463
C -0.8863 -0.5800 -0.5515
H -0.3170 -0.9536 2.8382
C -0.5891 0.3022 -3.1678
H 2.6493 -1.9896 1.5723
H -0.8397 1.0127 -3.9543
H 0.0062 -2.0934 1.5460
C -1.0542 2.1837 -1.1057
H 0.4569 0.4158 -2.8865
H 2.2491 -1.3930 3.1751
O 1.3805 0.6478 0.9230
C 2.4561 -1.0852 2.1508
H -2.1348 -0.8280 1.1369
H -0.0014 2.1265 -0.8341
O -0.2284 -1.5239 -0.9418
C 1.2686 -0.3817 1.5536

### CSc1cccc(CCCC2(O)CCCC2)c1, C15H22OS

Vibrational wavenumbers, cm⁻¹: 13, 23, 32, 41, 45, 87, 115, 156, 176, 191, 196, 220, 256, 292, 297, 317, 371, 376, 398, 410, 428, 450, 454, 524, 598, 647, 672, 688, 706, 741, 748, 772, 794, 810, 837, 857, 884, 898, 904, 908, 942, 960, 976, 986, 987, 993, 1010, 1014, 1038, 1063, 1069, 1086, 1112, 1117, 1121, 1132, 1172, 1192, 1212, 1225, 1239, 1243, 1263, 1273, 1302, 1307, 1322, 1332, 1333, 1341, 1347, 1360, 1361, 1372, 1410, 1416, 1453, 1477, 1479, 1483, 1492, 1495, 1496, 1496, 1505, 1517, 1521, 1619, 1642, 3007, 3032, 3034, 3041, 3045, 3047, 3051, 3065, 3074, 3076, 3083, 3094, 3102, 3115, 3128, 3135, 3148, 3158, 3175, 3192, 3216, 3813
Zero-point energy: 894.0 kJ/mol
Entropy at 298.15 K (vibrations below 60 cm^-1 counted as 60): 568.2 J/(mol K)
Rotational constants (GHz): 0.768, 0.178, 0.166

39
CSc1cccc(CCCC2(O)CCCC2)c1 C15H22OS
H -4.6297 -3.0956 -0.5765
C -2.7891 -3.0979 -1.7782
C 5.8071 0.9700 0.6049
C -3.5507 -3.0892 -0.4304
H -0.5896 2.0866 2.5255
C 2.1660 2.9250 -0.8656
H 0.0170 -2.1040 -0.3393
H 5.6976 0.6450 -0.4271
H 6.0071 2.0383 0.6458
H -2.7411 -0.9805 -2.2670
H -0.4778 0.2450 -0.7290
H -0.5229 -0.2808 1.7514
C -2.0809 -1.7418 -1.8449
H -2.1516 0.3626 1.8213
O -0.7992 -2.2723 0.1392
C -0.6458 1.8532 1.4605
H -3.8336 -1.0115 0.1692
C -1.8038 -1.3934 -0.3834
H -2.1672 0.7023 -0.6194
C 0.9070 2.8154 -0.2904
H -1.3336 2.5739 1.0129
C -1.4030 0.0591 -0.1726
H 2.3069 3.5435 -1.7413
H -1.1670 -1.7557 -2.4415
C 3.2560 2.2465 -0.3294
H -2.0528 -3.8988 -1.7829
C -1.2017 0.4370 1.2880
H 1.6771 0.7289 2.2575
S 4.3656 0.5394 1.5837
C 1.8097 1.3464 1.3764
H 0.0666 3.3463 -0.7178
H -3.2994 -3.9721 0.1528
H -3.4493 -3.2553 -2.6291
C 3.0794 1.4505 0.8019
H 4.2255 2.3480 -0.7925
C 0.7167 2.0207 0.8409
H 6.6386 0.4355 1.0574
C -3.1011 -1.8104 0.3007
H -2.9529 -1.9598 1.3683